Computed tautomeric equilibria (isolated molecules, 298.15 K, ±2 kJ/mol)

tautomer A	tautomer B	ΔH (A to B) (kJ/mol)	ΔG (A to B) (kJ/mol)
COCCCC(=O)OC	COCCC=C(O)OC	97.6	101.2
O=NOCC(=O)CBr	O=NOC=C(O)CBr	28.9	27.9
O=NOCC(=O)CBr	O=NOCC(O)=CBr	28.3	29.1
O=C(O)CC(Br)CO	OCC(Br)C=C(O)O	96.4	97.5
CC(=O)c1cccc2cc[nH]c12	CC(=O)C1C=CC=C2C=CN=C21	178.0	173.9
CC(=O)c1cccc2cc[nH]c12	C=C(O)c1cccc2cc[nH]c12	67.1	67.8
CC(=O)c1cccc2cc[nH]c12	C=C(O)C1C=CC=C2C=CN=C21	216.1	216.5
O=C(O)C1CSCC(C#Cc2ncn[nH]2)C1	O=C(O)C1CSCC(C#Cc2nnc[nH]2)C1	26.5	24.9
O=C(O)C1CSCC(C#Cc2ncn[nH]2)C1	OC(O)=C1CSCC(C#Cc2nnc[nH]2)C1	128.7	124.4
O=C(O)C1CSCC(C#Cc2ncn[nH]2)C1	O=C(O)C1CSCC(C#Cc2nc[nH]n2)C1	5.3	5.4
O=C(O)C1CSCC(C#Cc2ncn[nH]2)C1	OC(O)=C1CSCC(C#Cc2ncn[nH]2)C1	105.1	101.1
CC(=O)NC1CCC(C(F)(F)F)C(C(C)=O)C1	C=C(O)NC1CCC(C(F)(F)F)C(C(C)=O)C1	111.1	111.3
CC(=O)NC1CCC(C(F)(F)F)C(C(C)=O)C1	C=C(O)NC1CCC(C(F)(F)F)C(C(=C)O)C1	157.8	161.4
CC(=O)NC1CCC(C(F)(F)F)C(C(C)=O)C1	CC(O)=NC1CCC(C(F)(F)F)C(=C(C)O)C1	109.1	106.6
CC(=O)NC1CCC(C(F)(F)F)C(C(C)=O)C1	CC(=O)NC1CCC(C(F)(F)F)C(=C(C)O)C1	48.6	45.3
N#CC(N)(O)CC=O	N#CC(N)(O)C=CO	31.1	31.1
C=CNC(C=C)[Si](C)(C)C	C=CC(N=CC)[Si](C)(C)C	-28.5	-30.7